# Deprotonation enthalpies, calculated (isolated molecules, 298.15 K, from a machine-learned potential, ±0.02 eV)

## NC(=O)C1COO1

ion formed: atom, deprotonation enthalpy (eV)
- [NH-]C(=O)C1COO1: N, 15.342

## CC(=O)ON1CCC(Cc2ccccc2)CC1

- [CH2-]C(=O)ON1CCC(Cc2ccccc2)CC1: C, 16.019

## CS(=O)(=O)c1csc(S(C)(=O)=O)n1

- [CH2-]S(=O)(=O)c1nc(S(C)(=O)=O)cs1: C, 15.052
- [CH2-]S(=O)(=O)c1csc(S(C)(=O)=O)n1: C, 15.318